# Computed geometry (gas phase, Å, at the energy minimum)

18
C6H7BN2O2
H -2.4690 -3.1510 0.9911
C -1.3655 1.2747 0.4787
H -2.9717 -0.7670 1.0648
H 2.0156 -1.7503 -0.7599
N 0.8014 1.8487 -0.3213
H 3.0021 1.8996 -1.1145
C -1.7267 -2.4214 0.7055
H -0.6052 3.2677 0.1826
H -0.7553 -2.7713 0.3890
H -2.3388 1.5820 0.8327
O 2.7731 -1.2268 -1.0379
C -1.0323 -0.0741 0.3730
C -0.4050 2.2059 0.1178
C -1.9981 -1.1152 0.7440
C 1.0412 0.5274 -0.3971
O 3.3825 1.0268 -1.2555
N 0.1795 -0.4414 -0.0692
B 2.4724 0.0857 -0.9239
SMILES: C=Cc1ccnc(B(O)O)n1